**Conformers (calculated, gas phase, atoms numbered as in the SMILES, hydrogens last, ±0.4 kJ/mol)**

O=C(O)[C@H]1CCN(Cl)C1:

conformer	shape	relative energy (kJ/mol)
1	O1-C2-O3-H10 0°; O1-C2-C4-C5 -16°	0.00
2	O1-C2-O3-H10 1°; O1-C2-C4-C5 -82°	0.71
3	O1-C2-O3-H10 -1°; O1-C2-C4-C5 3°	2.38
4	O1-C2-O3-H10 0°; O1-C2-C4-C5 -124°	3.43
5	O1-C2-O3-H10 0°; O1-C2-C4-C5 130°	4.88

CC[C@H]1CCC[C@H](C(N)=O)O1:

conformer	shape	relative energy (kJ/mol)
1	C1-C2-C3-C4 177°; C6-C7-C8-N9 -156°; C7-C8-N9-H25 7°; C2 on C3 equatorial; C8 on C7 axial	0.00
2	C1-C2-C3-C4 65°; C6-C7-C8-N9 -156°; C7-C8-N9-H25 4°; C2 on C3 equatorial; C8 on C7 axial	3.23
3	C1-C2-C3-C4 175°; C6-C7-C8-N9 -121°; C7-C8-N9-H25 179°	18.48
4	C1-C2-C3-C4 -179°; C6-C7-C8-N9 -112°; C7-C8-N9-H25 -176°	18.49
5	C1-C2-C3-C4 70°; C6-C7-C8-N9 -114°; C7-C8-N9-H25 -176°	20.28

CC[C@H]1CCC[C@@H](C(N)=O)O1:

conformer	shape	relative energy (kJ/mol)
1	C1-C2-C3-C4 176°; C6-C7-C8-N9 119°; C7-C8-N9-H25 2°; C2 on C3 equatorial; C8 on C7 equatorial	0.00
2	C1-C2-C3-C4 64°; C6-C7-C8-N9 119°; C7-C8-N9-H25 178°; C2 on C3 equatorial; C8 on C7 equatorial	1.84
3	C1-C2-C3-C4 174°; C6-C7-C8-N9 120°; C7-C8-N9-H25 176°	20.70
4	C1-C2-C3-C4 61°; C6-C7-C8-N9 121°; C7-C8-N9-H25 4°	22.30

O=C(O)[C@H](Cc1ccncc1)C(F)(F)F:

conformer	shape	relative energy (kJ/mol)
1	O1-C2-O3-H16 1°; O1-C2-C4-C5 39°; C2-C4-C5-C6 67°; C4-C5-C6-C7 81°; C2-C4-C12-F13 -54°	0.00
2	O1-C2-O3-H16 -1°; O1-C2-C4-C5 -125°; C2-C4-C5-C6 59°; C4-C5-C6-C7 -103°; C2-C4-C12-F13 -49°	4.66
3	O1-C2-O3-H16 2°; O1-C2-C4-C5 41°; C2-C4-C5-C6 174°; C4-C5-C6-C7 108°; C2-C4-C12-F13 73°	8.95
4	O1-C2-O3-H16 1°; O1-C2-C4-C5 -34°; C2-C4-C5-C6 -69°; C4-C5-C6-C7 -96°; C2-C4-C12-F13 173°	10.09
5	O1-C2-O3-H16 0°; O1-C2-C4-C5 -50°; C2-C4-C5-C6 -63°; C4-C5-C6-C7 -95°; C2-C4-C12-F13 178°	10.20

CC(=O)NC(=O)NC=O:

conformer	shape	relative energy (kJ/mol)
1	C1-C2-N4-C5 -1°; C2-N4-C5-O6 0°; N4-C5-N7-C8 1°; C5-N7-C8-O9 0°; hydrogen bond N4-H···O9 1.91 Å	0.00
2	C1-C2-N4-C5 1°; C2-N4-C5-O6 -1°; N4-C5-N7-C8 -180°; C5-N7-C8-O9 180°	12.97
3	C1-C2-N4-C5 180°; C2-N4-C5-O6 180°; N4-C5-N7-C8 -180°; C5-N7-C8-O9 0°; hydrogen bond N7-H···O3 1.84 Å	14.19
4	C1-C2-N4-C5 179°; C2-N4-C5-O6 -1°; N4-C5-N7-C8 0°; C5-N7-C8-O9 0°; hydrogen bond N4-H···O9 1.87 Å	15.05
5	C1-C2-N4-C5 -7°; C2-N4-C5-O6 -6°; N4-C5-N7-C8 -19°; C5-N7-C8-O9 -174°	21.94

NC[C@]12Cc3ncnnc3[C@H](CCc3cccs3)SC[C@H]1SCS2:

conformer	shape	relative energy (kJ/mol)
1	H25-N1-C2-C3 68°; N1-C2-C3-C4 -54°; C10-C11-C12-C13 166°; C11-C12-C13-C14 174°; C12-C13-C14-C15 -102°	0.00
2	H25-N1-C2-C3 -174°; N1-C2-C3-C4 -179°; C10-C11-C12-C13 43°; C11-C12-C13-C14 -179°; C12-C13-C14-C15 -97°	2.80
3	H25-N1-C2-C3 -153°; N1-C2-C3-C4 -51°; C10-C11-C12-C13 167°; C11-C12-C13-C14 -58°; C12-C13-C14-C15 -62°	3.05
4	H25-N1-C2-C3 -89°; N1-C2-C3-C4 53°; C10-C11-C12-C13 51°; C11-C12-C13-C14 -82°; C12-C13-C14-C15 -62°	4.58
5	H25-N1-C2-C3 -115°; N1-C2-C3-C4 78°; C10-C11-C12-C13 167°; C11-C12-C13-C14 179°; C12-C13-C14-C15 16°	5.09